Computed positions (Å) and forces (eV/Å, ±0.009), distorted molecules. Atoms in the order of the SMILES, hydrogens last

# C#CC/C(CC(=C)C)=N/C

Energy above the relaxed shape: 2.699 eV

atom x y z Fx Fy Fz
C1 0.234 3.209 2.294 1.464 0.059 1.738
C2 -0.101 2.570 1.335 -1.492 -0.187 -2.199
C3 -0.712 1.990 0.073 4.816 3.965 -1.450
C4 0.333 0.997 -0.469 -1.822 -3.274 -1.136
C5 0.423 -0.322 0.476 2.781 1.565 -4.129
C6 -0.571 -1.423 0.197 -1.024 3.212 0.312
C7 -1.522 -1.305 -0.782 1.989 -2.073 3.124
C8 -0.555 -2.336 1.365 0.458 -6.163 -3.544
N9 0.729 1.062 -1.700 -0.930 0.371 0.592
C10 1.463 -0.044 -2.369 1.559 0.475 5.438
H11 0.823 3.457 3.170 -0.676 0.192 -0.550
H12 -1.663 1.726 0.328 -2.389 -1.713 0.204
H13 -0.775 2.840 -0.763 0.063 -1.609 1.911
H14 1.507 -0.655 0.346 -1.250 -0.151 0.072
H15 0.465 0.149 1.394 -0.673 0.131 2.532
H16 -1.701 -0.631 -1.531 0.509 2.009 -1.470
H17 -2.175 -2.109 -0.810 -1.436 -1.481 -0.030
H18 0.523 -2.859 1.346 -2.182 0.725 -0.066
H19 -0.585 -2.018 2.343 -0.673 1.532 1.846
H20 -1.376 -3.258 1.175 2.173 2.380 0.777
H21 1.140 -1.027 -1.945 0.077 0.584 -1.152
H22 2.505 0.117 -1.931 -0.829 -0.541 -0.700
H23 1.585 0.118 -3.379 -0.516 -0.006 -2.120

# C=C[C@@H](O/C=C\C(F)(F)F)C(C)=O

Energy above the relaxed shape: 0.869 eV

atom x y z Fx Fy Fz
C1 0.305 0.832 -2.660 -0.010 0.026 -0.013
C2 -0.597 1.393 -1.860 0.345 -0.628 0.068
C3 -1.026 0.824 -0.543 -0.317 -0.997 0.733
O4 -0.436 -0.514 -0.223 4.407 8.057 -8.420
C5 -0.924 -1.214 0.600 -4.184 -5.156 6.400
C6 -0.267 -2.246 1.128 0.055 -0.855 0.702
C7 1.143 -2.571 0.770 -0.538 0.022 0.239
F8 1.305 -2.827 -0.533 0.127 -0.017 -0.185
F9 1.557 -3.652 1.441 0.064 -0.020 -0.017
F10 1.990 -1.574 1.071 0.186 0.106 -0.038
C11 -0.678 1.839 0.554 0.138 -0.048 0.208
C12 0.642 1.674 1.247 -0.033 -0.007 -0.036
O13 -1.454 2.737 0.782 0.031 -0.124 -0.124
H14 0.778 -0.105 -2.406 0.004 -0.025 0.017
H15 0.576 1.305 -3.592 0.011 -0.016 0.003
H16 -1.067 2.335 -2.111 -0.051 -0.030 0.098
H17 -2.111 0.688 -0.527 0.010 0.005 0.019
H18 -1.945 -0.987 0.888 -0.290 -0.253 0.387
H19 -0.754 -2.889 1.841 0.044 -0.021 -0.038
H20 0.621 0.786 1.880 -0.008 -0.020 0.003
H21 0.842 2.553 1.850 0.007 -0.002 -0.007
H22 1.433 1.514 0.514 0.002 0.001 0.003

# NC/C=C/C=C\C=C\c1ccc(C(F)(F)F)cc1

Energy above the relaxed shape: 2.667 eV

atom x y z Fx Fy Fz
N1 -3.540 2.425 -2.284 -0.144 -1.447 -0.477
C2 -3.698 1.590 -3.562 -3.868 0.992 3.497
C3 -3.100 0.292 -3.501 -0.611 -1.220 -3.288
C4 -2.208 -0.029 -2.595 0.852 -3.263 -0.845
C5 -1.611 -1.334 -2.705 3.564 -3.755 1.846
C6 -0.585 -1.913 -1.824 -3.794 2.085 -3.638
C7 -0.059 -1.147 -0.775 -2.091 1.208 -1.306
C8 0.859 -1.638 -0.042 4.582 -0.332 4.699
C9 1.563 -0.978 1.127 -0.566 -0.322 -0.592
C10 2.568 -1.632 1.868 -0.037 -1.028 -1.383
C11 3.222 -1.074 2.944 -2.517 1.681 -1.207
C12 2.853 0.173 3.428 -1.601 1.884 -1.388
C13 3.528 0.944 4.537 -0.572 -6.929 2.131
F14 4.408 -0.017 5.190 -0.812 1.439 -0.934
F15 2.697 1.256 5.525 -0.229 0.950 -0.236
F16 4.236 1.885 4.164 1.921 3.541 -0.892
C17 1.834 0.890 2.728 0.151 -2.022 -1.367
C18 1.200 0.282 1.537 3.599 0.182 4.649
H19 -4.055 1.880 -1.559 0.551 0.893 -0.673
H20 -4.009 3.326 -2.391 0.059 -0.518 -0.053
H21 -3.490 2.154 -4.381 1.204 1.606 -2.329
H22 -4.800 1.410 -3.663 0.463 0.056 -0.198
H23 -3.397 -0.423 -4.442 0.911 1.583 2.660
H24 -1.866 0.572 -1.828 0.181 1.445 1.195
H25 -1.823 -2.065 -3.523 -0.433 1.183 0.503
H26 -0.171 -2.895 -2.048 -0.222 0.255 0.067
H27 -0.428 -0.161 -0.581 -0.229 0.346 -0.073
H28 1.268 -2.601 -0.168 0.081 -1.202 -0.624
H29 2.895 -2.634 1.509 -0.300 0.771 0.440
H30 3.891 -1.648 3.402 2.872 -1.945 1.935
H31 1.566 1.870 3.105 -0.232 -0.053 -0.316
H32 0.470 0.810 1.112 -2.733 1.934 -1.804